Geometry, calculated (isolated molecules, Å, at the energy minimum)

32
C10H20NP
H -1.63 -2.64 1.85
H -1.59 -1.43 -1.88
C 0.85 1.06 -2.60
C -1.71 -2.08 -1.02
C 0.49 -0.39 2.05
C -0.14 -0.41 0.69
C -1.26 1.45 -1.55
H -1.94 -3.09 -1.36
H -1.10 -4.08 0.96
H 1.89 2.57 2.22
H 1.28 2.61 -0.26
H 0.19 -1.17 2.75
H 1.20 2.09 -2.48
C -0.78 -3.12 1.35
H 1.81 0.42 3.45
H 1.71 0.39 -2.63
H 1.58 0.08 -0.45
H -2.55 -1.72 -0.41
C 1.39 0.51 2.45
H 2.84 1.49 1.23
H -1.19 -0.10 0.79
C 0.61 0.55 -0.25
P -0.14 -2.12 -0.06
C 0.87 1.88 0.45
C 1.83 1.67 1.61
H -1.78 1.32 -2.50
H -1.05 2.52 -1.43
H 0.00 -3.31 2.09
H -1.93 1.14 -0.75
H 0.33 0.99 -3.56
N -0.06 0.63 -1.55
H -0.07 2.29 0.82
SMILES: CN(C)[C@H]1CCC=C[C@@H]1P(C)C

34
C14H18ClN
C 1.49 0.47 1.50
H -1.80 1.10 1.85
C -0.24 2.43 2.46
C 1.04 -2.87 0.13
C 1.14 2.62 2.51
C -0.63 1.54 -1.41
H 3.08 1.80 2.11
C -0.47 -0.97 0.76
C -0.70 -0.84 -0.76
H -0.10 1.44 -2.37
H 1.59 -3.76 0.42
C 0.60 -1.05 -1.53
Cl 1.77 4.08 3.19
H 2.17 -0.29 1.15
C 0.12 0.27 1.41
H -2.96 1.04 -2.38
C -2.37 0.13 -2.20
H -1.28 2.41 -1.48
H 0.51 -3.17 -1.91
H -1.86 -0.13 -3.14
C 1.11 -2.47 -1.32
H -1.46 -1.11 1.21
H -1.36 -1.68 -1.01
H 1.35 -0.33 -1.19
N -1.45 0.38 -1.10
H 0.44 -0.87 -2.59
C 0.35 -2.20 1.05
H 2.13 -2.57 -1.68
C 2.01 1.65 2.04
H 0.10 1.72 -0.63
H 0.37 -2.53 2.08
C -0.73 1.25 1.91
H -0.90 3.19 2.84
H -3.06 -0.67 -1.94
SMILES: CN(C)[C@H]1CCC=C[C@H]1c1ccc(Cl)cc1

34
C14H18ClN
H -1.78 -3.96 1.04
H 2.26 -0.29 1.79
C 0.07 2.32 0.74
H -2.98 0.35 -0.64
C -1.26 2.51 1.46
H -1.90 -1.49 1.14
N 1.64 0.50 -0.04
C -0.77 0.33 -0.55
C -2.14 0.83 -0.15
H 1.41 1.44 -1.90
C 2.14 1.36 -1.10
Cl -0.52 -5.69 -0.82
C -2.36 1.78 0.75
H 0.56 -3.70 -2.53
H -3.38 2.05 0.99
C 2.61 0.42 1.04
H 3.04 0.93 -1.51
C -0.05 -1.82 -1.66
H -1.50 3.57 1.53
H -0.54 0.72 -1.54
H 3.56 0.06 0.64
C -1.29 -3.35 0.29
H -1.18 2.15 2.49
H 2.38 2.38 -0.75
H 0.89 2.71 1.34
H 2.79 1.39 1.53
H 0.05 2.89 -0.20
C -0.73 -1.18 -0.63
C -1.36 -1.96 0.34
C 0.30 0.84 0.43
H 0.45 -1.23 -2.42
H 0.16 0.28 1.37
C -0.60 -3.96 -0.75
C 0.02 -3.20 -1.73
SMILES: CN(C)[C@H]1CCC=C[C@@H]1c1ccc(Cl)cc1

31
C12H17NS
C -1.02 -0.02 0.80
H 0.48 -0.28 -3.04
C 1.41 -0.99 2.28
H 0.67 0.77 -1.64
H -2.01 -0.44 0.60
H 1.71 0.24 0.54
H -1.63 0.60 2.83
H -0.33 -2.00 0.62
S 0.07 2.58 0.60
H 2.34 -0.62 2.71
C 1.40 -0.78 0.77
H 0.29 -0.20 4.02
H 1.83 -0.55 -1.91
C -1.79 1.73 -0.92
H -1.99 3.55 -2.18
C 0.77 -0.26 -1.98
H -2.53 1.09 -1.38
H -0.03 -2.57 -2.76
C 0.11 -2.51 -1.68
C -1.49 3.05 -1.36
C -0.00 -1.03 0.22
H -0.07 4.62 -0.74
H 1.39 -2.06 2.50
H 2.11 -1.45 0.29
H 1.12 -2.88 -1.45
C -0.49 3.63 -0.63
N -0.11 -1.15 -1.24
C -0.83 0.11 2.28
C -1.01 1.33 0.13
C 0.24 -0.33 2.94
H -0.61 -3.18 -1.21
SMILES: CN(C)[C@H]1CCC=C[C@H]1c1cccs1

31
C12H17NS
H 0.19 -2.88 -1.21
H 3.21 1.59 1.78
H -1.34 -1.68 1.47
C -2.57 0.83 -0.35
H -2.20 1.41 -1.19
N -1.57 -0.12 0.08
C 1.44 -0.97 -3.64
C 1.03 2.01 1.92
C 0.87 -0.47 0.24
C -2.10 -0.97 1.13
H -0.23 0.40 2.56
C 2.16 0.11 0.76
C 1.01 -0.90 -1.19
H 0.66 -2.97 -3.80
C 0.89 -2.12 -3.17
C 0.64 -2.08 -1.77
C 2.24 1.23 1.49
H 0.64 -1.38 0.80
H 1.74 -0.73 -4.64
H -0.16 1.30 -0.34
H -2.93 -1.55 0.73
C -0.23 1.17 1.79
H -3.46 0.29 -0.67
S 1.68 0.17 -2.37
H -2.46 -0.41 2.01
H 1.17 2.35 2.95
H 3.06 -0.42 0.49
H -2.88 1.53 0.45
H -1.12 1.79 1.96
H 0.95 2.92 1.31
C -0.30 0.52 0.41
SMILES: CN(C)[C@H]1CCC=C[C@@H]1c1cccs1

24
C8H13NO2
H -1.14 -1.52 -0.38
H 2.94 0.92 -1.34
C 1.95 -0.14 0.27
H 0.35 -0.66 2.35
H 1.27 -2.00 2.23
C -3.26 1.47 0.73
C -1.21 0.38 0.50
O -0.76 1.10 1.36
N 0.49 -1.50 1.81
C -0.45 -0.67 -0.28
H 1.11 -2.07 -0.07
C 0.81 -1.15 0.43
H -1.00 0.02 -2.31
H -2.84 2.45 0.52
C 2.30 0.04 -1.21
H 2.82 -0.48 0.82
H 2.88 -0.81 -1.56
C -0.16 -0.12 -1.65
C 1.08 0.19 -2.06
O -2.49 0.46 0.09
H 1.21 0.56 -3.07
H -3.28 1.31 1.80
H 1.63 0.82 0.70
H -4.26 1.39 0.31
SMILES: COC(=O)[C@H]1C=CCC[C@H]1N